# Calculated tautomeric equilibria (isolated molecules, 298.15 K, ±0.6 kcal/mol)

tautomer A: tautomer B; ΔH (A to B) (kcal/mol); ΔG (A to B) (kcal/mol); B at equilibrium (%)
NC(=O)CCCc1ccco1: NC(O)=CCCc1ccco1; 22.6; 23.4; <1
NC(=O)CCCc1ccco1: N=C(O)CCCc1ccco1; 12.3; 12.9; <1
ON=C(S)Cc1ccco1: ONC(S)=Cc1ccco1; 14.1; 14.1; <1
ON=C(S)Cc1ccco1: O=NC(S)Cc1ccco1; 19.9; 19.4; <1
ON=C(S)Cc1ccco1: ONC(=S)Cc1ccco1; -0.4; 0.2; 43
CC(CCCl)OC(=O)CB(O)O: CC(CCCl)OC(O)=CB(O)O; 19.2; 19.4; <1
CC(=O)Nc1ccncc1NC(C)=O: C=C(O)Nc1cnccc1N=C(C)O; 35.2; 36.0; <1
CC(=O)Nc1ccncc1NC(C)=O: CC(=O)N=c1cc[nH]cc1NC(C)=O; 9.8; 10.0; <1
CC(=O)Nc1ccncc1NC(C)=O: C=C(O)Nc1c[nH]ccc1=NC(C)=O; 37.7; 38.3; <1
CC(=O)Nc1ccncc1NC(C)=O: C=C(O)N=c1cc[nH]cc1NC(C)=O; 28.7; 29.4; <1
Cc1nc(SCC=O)cnc1NO: Cc1nc(SCC=O)c[nH]c1=NO; 1.9; 1.7; 5
Cc1nc(SCC=O)cnc1NO: Cc1nc(SC=CO)c[nH]c1=NO; 4.9; 5.4; <1
Cc1nc(SCC=O)cnc1NO: CC1=C(N=O)NC=C(SC=CO)N1; 30.1; 30.0; <1
Cc1nc(SCC=O)cnc1NO: CC1=NC(SC=CO)=CNC1N=O; 37.3; 37.3; <1
COCC(COC(F)(F)F)OC(C)=O: C=C(O)OC(COC)COC(F)(F)F; 26.5; 27.5; <1
CC(=O)OC1CCC(O)CC1: C=C(O)OC1CCC(O)CC1; 26.6; 27.4; <1
CC(C)C=CCC(N)=O: CC(C)C=CCC(=N)O; 11.1; 11.6; <1
CC(C)C=CCC(N)=O: CC(C)C=CC=C(N)O; 19.1; 19.1; <1